Distorted molecules: computed positions (Å) and forces (meV/Å, ±9); atoms in the order of the SMILES, hydrogens last

C/C=N\C(=O)CCC

Energy above the relaxed shape: 823 meV

atom x y z Fx Fy Fz
C1 0.541 1.220 -2.247 163 -3048 -246
C2 0.345 2.193 -1.238 -697 2998 5096
N3 -0.159 2.133 0.014 355 -1446 -3310
C4 -0.750 0.852 0.405 -1517 -153 -1830
O5 -1.828 0.436 -0.059 2321 1121 1077
C6 0.093 0.126 1.413 -1464 -2411 -1838
C7 -0.352 -1.350 1.689 181 1689 319
C8 -0.115 -2.214 0.523 1271 -2354 461
H9 -0.043 1.436 -3.105 -741 187 -822
H10 0.273 0.211 -1.870 104 482 -482
H11 1.567 1.196 -2.599 246 121 140
H12 0.766 3.193 -1.446 -329 -433 53
H13 1.088 0.203 1.048 1058 -145 -99
H14 0.011 0.673 2.261 38 1767 2803
H15 0.099 -1.693 2.615 418 -124 -116
H16 -1.394 -1.412 1.862 -1218 576 418
H17 -0.398 -3.279 0.739 127 946 -273
H18 -0.633 -1.884 -0.333 -639 365 -944
H19 0.949 -2.227 0.323 324 -133 -411

C#CCNC(=O)CC(=O)OO

Energy above the relaxed shape: 355 meV

atom x y z Fx Fy Fz
C1 -2.536 2.381 -1.927 497 -87 663
C2 -1.758 2.272 -1.019 712 -154 637
C3 -0.761 2.091 0.059 -1839 3208 1133
N4 -0.335 0.792 0.159 677 -3989 -646
C5 0.275 0.312 1.276 -683 -720 -1259
O6 0.473 0.996 2.235 443 920 1418
C7 0.629 -1.176 1.305 824 -389 -61
C8 0.991 -1.824 -0.023 880 441 3390
O9 0.423 -1.698 -1.044 -1273 120 -2633
O10 2.070 -2.598 0.140 -130 181 462
O11 2.355 -3.278 -1.059 -620 88 -1465
H12 -3.249 2.476 -2.672 -740 124 -853
H13 -1.202 2.442 1.059 410 -558 -1301
H14 0.074 2.758 -0.085 290 448 -286
H15 -0.501 0.147 -0.623 217 519 677
H16 1.466 -1.324 2.010 -376 274 -371
H17 -0.194 -1.757 1.722 -232 171 -90
H18 1.645 -2.877 -1.657 941 -597 584

NC(=O)C=C=CCBr

Energy above the relaxed shape: 1350 meV

atom x y z Fx Fy Fz
N1 1.043 1.847 -0.239 -3683 8054 -3567
C2 -0.272 2.044 -0.617 -1788 1509 -703
O3 -0.729 3.087 -1.168 1773 -2673 1501
C4 -1.311 0.896 -0.307 2915 4626 -1673
C5 -0.855 -0.138 0.204 1714 -6759 4355
C6 -0.422 -1.261 0.889 -2254 5219 -466
C7 0.155 -2.287 0.114 318 -4379 416
Br8 2.087 -2.322 0.390 528 12 -56
H9 1.331 1.062 0.075 2554 -6315 2574
H10 1.637 2.658 -0.471 -349 -1248 401
H11 -2.240 1.109 -0.661 -2481 380 -811
H12 -0.519 -1.239 1.997 318 -315 -1042
H13 -0.167 -3.331 0.528 528 1766 -1027
H14 0.000 -2.233 -0.956 -93 124 99

C#CC/C(CC(=O)O)=N/C

Energy above the relaxed shape: 526 meV

atom x y z Fx Fy Fz
C1 -2.698 0.023 2.288 6 -4 1
C2 -2.305 -0.142 1.161 1 -6 -18
C3 -1.791 -0.330 -0.196 17 -3 37
C4 -0.443 0.322 -0.401 -48 -69 -124
C5 0.658 -0.102 0.540 437 -130 242
C6 1.323 -1.373 0.081 1196 -1453 -131
O7 0.921 -2.105 -0.783 -401 317 -82
O8 2.490 -1.718 0.743 -3993 8800 3251
N9 -0.321 1.144 -1.360 34 3 73
C10 0.989 1.728 -1.618 -4 -11 -11
H11 -3.064 0.165 3.275 0 3 2
H12 -2.479 0.088 -0.927 2 3 -6
H13 -1.686 -1.399 -0.397 -2 12 2
H14 1.418 0.667 0.657 10 11 17
H15 0.246 -0.294 1.533 4 0 9
H16 2.798 -2.454 0.451 2743 -7481 -3257
H17 1.251 2.453 -0.844 -4 -4 5
H18 1.778 0.975 -1.670 1 3 3
H19 0.954 2.251 -2.568 2 6 -13

COCC(=O)/C=C/OC(C)=O

Energy above the relaxed shape: 3498 meV

atom x y z Fx Fy Fz
C1 2.208 3.134 -1.545 49 129 172
O2 1.470 2.025 -1.082 1120 1843 -30
C3 1.116 1.172 -2.138 1573 2786 83
C4 0.414 0.230 -1.406 -3774 -9859 -10543
O5 -0.025 -0.857 -2.466 1838 4438 4113
C6 -0.019 -0.097 -0.219 53 1840 5146
C7 -0.722 -1.142 0.221 -575 -982 19
O8 -1.042 -1.234 1.546 266 347 -360
C9 -1.770 -2.334 1.938 -126 -200 17
C10 -2.042 -2.260 3.405 35 -14 -20
O11 -2.119 -3.195 1.186 40 70 30
H12 3.140 2.814 -2.020 5 -14 4
H13 2.438 3.753 -0.684 39 62 -9
H14 1.629 3.717 -2.267 -11 -7 14
H15 0.504 1.696 -2.882 -115 -170 77
H16 2.002 0.785 -2.653 -128 -232 104
H17 0.310 0.686 0.446 -294 -112 1174
H18 -1.066 -1.945 -0.414 26 45 6
H19 -2.656 -1.387 3.613 -16 35 8
H20 -2.556 -3.161 3.720 -2 -5 -5
H21 -1.107 -2.145 3.948 -1 1 1

CC(=O)C/C=N/C(=O)Cc1ccncc1

Energy above the relaxed shape: 2254 meV

atom x y z Fx Fy Fz
C1 1.577 0.446 -1.876 2079 147 1675
C2 0.742 -0.649 -2.468 -23 -105 -138
O3 1.183 -1.760 -2.719 -807 1050 199
C4 -0.775 -0.249 -2.705 2321 -82 263
C5 -1.486 -0.633 -1.453 2786 -3408 -6073
N6 -1.766 0.199 -0.673 -3977 5935 6730
C7 -2.524 -0.174 0.505 826 -1218 412
O8 -3.520 -0.896 0.494 1568 1620 -170
C9 -1.827 0.319 1.807 636 6404 -4764
C10 -0.325 0.337 1.777 -1947 -4643 -54
C11 0.272 -1.013 1.688 2395 1993 -656
C12 1.704 -1.034 1.574 -1368 1492 1376
N13 2.511 0.133 1.739 -2062 -2596 -954
C14 1.825 1.249 1.811 1195 1669 587
C15 0.410 1.441 1.852 3425 -984 -285
H16 1.798 1.280 -2.587 -601 -602 610
H17 2.603 0.048 -1.522 -1603 381 -798
H18 1.110 0.817 -0.910 181 -76 -1361
H19 -0.822 0.815 -2.979 -235 -425 425
H20 -0.989 -0.871 -3.521 -933 -785 -1140
H21 -1.563 -1.651 -1.273 -518 -2241 212
H22 -2.258 -0.102 2.562 -2185 -2910 4540
H23 -2.126 1.505 1.937 371 -2738 -512
H24 -0.318 -1.952 1.623 383 978 78
H25 2.213 -1.984 1.538 258 74 -192
H26 2.519 2.128 1.913 -1065 -610 -99
H27 0.091 2.416 1.962 -1100 1681 90

NC/C=N/CO

Energy above the relaxed shape: 2992 meV

atom x y z Fx Fy Fz
N1 2.349 -0.479 0.871 1602 -1616 -6155
C2 1.081 -0.713 1.368 -4139 558 1799
C3 -0.137 -0.132 0.582 1641 -733 -1938
N4 0.004 0.410 -0.581 4053 -2693 3668
C5 -1.010 0.752 -1.357 -2731 2541 -3217
O6 -2.238 0.636 -0.659 -5172 910 -2748
H7 2.243 -1.133 -0.228 961 2551 3848
H8 2.436 0.502 0.448 -503 -1763 922
H9 0.821 -1.775 1.754 749 1362 -1288
H10 0.945 -0.169 2.296 330 303 697
H11 -1.116 -0.322 0.926 -967 -175 855
H12 -0.765 1.896 -1.521 -961 -1951 -798
H13 -1.042 0.060 -2.309 276 1729 1457
H14 -3.202 0.869 -1.338 4860 -1024 2897

C[S@](=O)CC(=O)C[C@H](O)F

Energy above the relaxed shape: 781 meV

atom x y z Fx Fy Fz
C1 -1.013 2.567 -0.138 13 -14 -5
S2 -0.544 1.680 -1.625 -20 17 -12
O3 -1.551 0.613 -1.828 -1 0 4
C4 0.969 0.884 -0.968 39 -8 25
C5 0.639 -0.059 0.160 -19 -63 -207
O6 0.669 0.341 1.310 -123 -194 233
C7 0.181 -1.440 -0.220 -43 262 207
C8 0.222 -2.447 0.913 -18 -2179 -1615
O9 -0.491 -2.239 2.011 1221 6367 2382
F10 1.569 -2.680 1.192 186 225 155
H11 -0.234 3.287 0.108 -3 12 7
H12 -1.167 1.870 0.682 -7 5 -1
H13 -1.938 3.081 -0.383 1 -4 -2
H14 1.627 1.680 -0.622 -3 6 -3
H15 1.403 0.370 -1.824 -13 2 26
H16 -0.840 -1.319 -0.600 0 2 6
H17 0.779 -1.809 -1.053 -3 -19 53
H18 -0.195 -3.402 0.604 437 -244 -846
H19 -0.142 -1.158 2.243 -1645 -4174 -406